**Reaction enthalpies from bond strengths (calculated, isolated molecules, 298.15 K, bond dissociation enthalpies in kcal/mol, ±0.5 kcal/mol)**

NCC1CN(CO)CCO1 + methane, C → CCC1CN(CO)CCO1 + ammonia, N
Broken: C-N in NCC1CN(CO)CCO1 86.4, C-H in methane, C 104.7
Formed: C-C in CCC1CN(CO)CCO1 90.8, N-H in ammonia, N 107.2
ΔH = 191.1 - 198.0 = -6.9 kcal/mol

NCC1CN(F)CCO1 + methane, C → methylamine, CN + CC1CN(F)CCO1
Broken: N-C in NCC1CN(F)CCO1 87.1, C-H in methane, C 104.7
Formed: N-C in methylamine, CN 84.2, C-H in CC1CN(F)CCO1 103.1
ΔH = 191.8 - 187.3 = 4.5 kcal/mol